Vibrations, calculated (isolated molecules, harmonic)

OC[C@H]1CCC[C@@]2(Cl)[C@H](C(F)F)C[C@]2(S)N1, C10H16ClF2NOS:

Vibrational wavenumbers, cm⁻¹: 54, 60, 79, 109, 118, 161, 175, 186, 205, 233, 254, 278, 290, 300, 327, 334, 367, 392, 409, 430, 452, 472, 512, 554, 574, 588, 624, 673, 735, 760, 792, 820, 867, 886, 894, 925, 951, 969, 987, 1032, 1062, 1070, 1090, 1096, 1107, 1116, 1126, 1140, 1158, 1183, 1196, 1229, 1232, 1243, 1261, 1269, 1279, 1312, 1320, 1331, 1376, 1379, 1389, 1392, 1398, 1411, 1434, 1455, 1481, 1486, 1487, 1491, 1498, 1518, 2699, 2993, 3012, 3036, 3042, 3051, 3069, 3084, 3092, 3094, 3101, 3126, 3130, 3154, 3533, 3773
Zero-point energy: 7.056 eV
Entropy at 298.15 K (vibrations below 60 cm^-1 counted as 60): 527.0 J/(mol K)
Rotational constants (GHz): 0.786, 0.294, 0.269

OC[C@H]1CCC[C@]2(OCC(F)F)CCOCC[C@H]12, C13H22F2O3:

Vibrational wavenumbers, cm⁻¹: 20, 50, 57, 80, 89, 127, 136, 150, 183, 190, 217, 226, 248, 271, 275, 292, 318, 366, 380, 390, 438, 459, 490, 494, 514, 524, 554, 586, 614, 644, 714, 812, 821, 857, 878, 893, 921, 934, 948, 963, 1000, 1006, 1012, 1025, 1066, 1070, 1080, 1088, 1101, 1118, 1133, 1140, 1148, 1154, 1161, 1171, 1176, 1181, 1198, 1208, 1236, 1262, 1271, 1282, 1299, 1310, 1315, 1331, 1349, 1352, 1354, 1366, 1371, 1385, 1386, 1395, 1402, 1408, 1414, 1424, 1436, 1460, 1462, 1477, 1479, 1493, 1498, 1507, 1514, 1524, 1525, 1526, 2994, 3000, 3016, 3018, 3020, 3028, 3034, 3036, 3040, 3044, 3049, 3069, 3070, 3078, 3080, 3085, 3090, 3093, 3094, 3116, 3117, 3865
Zero-point energy: 9.498 eV
Entropy at 298.15 K (vibrations below 60 cm^-1 counted as 60): 561.0 J/(mol K)
Rotational constants (GHz): 0.546, 0.308, 0.252

OC[C@H]1CCC[C@@]2(OCC(F)F)CCOCC[C@@H]12, C13H22F2O3:

Vibrational wavenumbers, cm⁻¹: 10, 38, 58, 76, 93, 107, 135, 149, 188, 204, 232, 240, 259, 274, 290, 320, 335, 375, 376, 384, 410, 446, 493, 520, 533, 555, 569, 605, 638, 682, 762, 817, 827, 865, 880, 906, 912, 921, 927, 961, 970, 984, 996, 1016, 1027, 1047, 1057, 1076, 1092, 1114, 1131, 1138, 1142, 1150, 1158, 1186, 1192, 1207, 1218, 1228, 1259, 1266, 1271, 1285, 1295, 1317, 1322, 1333, 1333, 1359, 1368, 1385, 1390, 1391, 1398, 1401, 1402, 1411, 1414, 1422, 1425, 1431, 1443, 1482, 1489, 1494, 1498, 1503, 1510, 1511, 1526, 1527, 2992, 3002, 3004, 3008, 3011, 3016, 3031, 3038, 3042, 3045, 3057, 3064, 3069, 3075, 3084, 3086, 3087, 3092, 3093, 3098, 3119, 3835
Zero-point energy: 9.504 eV
Entropy at 298.15 K (vibrations below 60 cm^-1 counted as 60): 558.0 J/(mol K)
Rotational constants (GHz): 0.500, 0.332, 0.277

OC[C@H]1CCC[C@H]2[C@H]1CC[C@@H]1CCO[C@H]12, C13H22O2:

Vibrational wavenumbers, cm⁻¹: 57, 74, 109, 126, 144, 174, 194, 224, 233, 271, 284, 311, 357, 396, 405, 423, 467, 478, 551, 595, 624, 658, 718, 770, 788, 839, 853, 876, 894, 900, 920, 951, 970, 975, 983, 1019, 1052, 1055, 1067, 1078, 1093, 1110, 1114, 1130, 1134, 1144, 1147, 1166, 1181, 1210, 1221, 1225, 1231, 1249, 1276, 1287, 1291, 1300, 1310, 1332, 1335, 1341, 1347, 1348, 1367, 1375, 1380, 1384, 1390, 1391, 1398, 1407, 1410, 1422, 1435, 1491, 1492, 1500, 1504, 1510, 1512, 1517, 1536, 2946, 2990, 2994, 2996, 3021, 3026, 3028, 3032, 3035, 3036, 3040, 3048, 3049, 3069, 3076, 3079, 3084, 3090, 3100, 3111, 3114, 3842
Zero-point energy: 9.213 eV
Entropy at 298.15 K (vibrations below 60 cm^-1 counted as 60): 481.9 J/(mol K)
Rotational constants (GHz): 1.149, 0.395, 0.330

OC[C@H]1CCC[C@H]2[C@H]1CC[C@@H]1CCO[C@@H]12, C13H22O2:

Vibrational wavenumbers, cm⁻¹: 51, 68, 83, 121, 163, 194, 203, 250, 255, 270, 323, 329, 354, 373, 403, 444, 478, 499, 566, 583, 602, 664, 717, 800, 831, 841, 856, 875, 901, 905, 915, 945, 954, 973, 995, 1004, 1033, 1045, 1060, 1068, 1079, 1084, 1093, 1104, 1124, 1138, 1147, 1170, 1186, 1193, 1211, 1220, 1235, 1254, 1265, 1281, 1294, 1304, 1317, 1324, 1330, 1333, 1357, 1370, 1378, 1380, 1383, 1385, 1390, 1393, 1400, 1404, 1410, 1414, 1430, 1486, 1492, 1494, 1499, 1504, 1505, 1525, 1537, 2964, 2980, 2998, 3007, 3018, 3022, 3024, 3026, 3030, 3034, 3038, 3039, 3059, 3064, 3075, 3078, 3085, 3087, 3094, 3108, 3116, 3836
Zero-point energy: 9.212 eV
Entropy at 298.15 K (vibrations below 60 cm^-1 counted as 60): 479.9 J/(mol K)
Rotational constants (GHz): 1.029, 0.424, 0.364

OC[C@H]1CCC[C@H]2[C@@H]1CC[C@H]1CCO[C@H]12, C13H22O2:

Vibrational wavenumbers, cm⁻¹: 59, 82, 105, 129, 168, 191, 204, 228, 247, 271, 311, 331, 343, 394, 434, 455, 486, 509, 552, 591, 640, 680, 757, 766, 811, 848, 853, 871, 896, 897, 922, 930, 964, 989, 997, 1002, 1015, 1022, 1058, 1073, 1078, 1084, 1089, 1116, 1125, 1144, 1161, 1167, 1185, 1205, 1212, 1217, 1245, 1256, 1258, 1270, 1288, 1300, 1307, 1321, 1335, 1338, 1348, 1359, 1369, 1377, 1381, 1386, 1388, 1390, 1396, 1409, 1411, 1426, 1456, 1488, 1495, 1497, 1504, 1509, 1516, 1528, 1538, 3001, 3006, 3016, 3020, 3023, 3025, 3030, 3032, 3035, 3036, 3046, 3046, 3053, 3064, 3066, 3068, 3074, 3076, 3081, 3099, 3118, 3862
Zero-point energy: 9.226 eV
Entropy at 298.15 K (vibrations below 60 cm^-1 counted as 60): 475.2 J/(mol K)
Rotational constants (GHz): 1.036, 0.439, 0.398